Calculated isomers of C13H15N5O3 (isolated molecules, 298.15 K, from a machine-learned potential, ±0.3 kcal/mol)

isomer,ΔH relative to the lowest isomer listed (kcal/mol)
c1ccc(CO[C@H]2N[C@@]3(Nc4conn4)CC[C@@H]3O2)nc1,34.7
c1ccc(CO[C@H]2N[C@]3(Nc4conn4)CC[C@H]3O2)nc1,33.2
c1ccc(CO[C@H]2N[C@@]3(Nc4conn4)CC[C@H]3O2)nc1,2.5
c1ccc(CO[C@H]2N[C@]3(Nc4conn4)CC[C@@H]3O2)nc1,0.0